# Calculated isomers (isolated molecules, 298.15 K)

## C7H7ClO2 (±0.009 eV)

| isomer | ΔH relative to the lowest isomer listed (eV) |
| --- | --- |
| C=C/C=C(\C(=O)Cl)[C@@H]1CO1 | 0.027 |
| C=C/C=C(/C(=O)Cl)[C@@H]1CO1 | 0.000 |

## C12H15BrO3 (±0.03 eV)

| isomer | ΔH relative to the lowest isomer listed (eV) |
| --- | --- |
| COC(=O)[C@@H](Br)CCc1ccc(OC)cc1 | 0.574 |
| COC(=O)CCOCc1ccc(C)c(Br)c1 | 0.507 |
| COC(=O)CC[C@@H](Br)c1ccc(OC)cc1 | 0.414 |
| COc1ccc(CC[C@@H](Br)CC(=O)O)cc1 | 0.000 |

## C8H17O2PS2 (±0.02 eV)

| isomer | ΔH relative to the lowest isomer listed (eV) |
| --- | --- |
| CP(C)[C@@H]1CCSC[C@H]1S(C)(=O)=O | 0.013 |
| CP(C)[C@@]1(S(C)(=O)=O)CCCSC1 | 0.000 |